Conformers of OCCSCC(F)(F)F, calculated (isolated molecules, atoms numbered as in the SMILES, hydrogens last, ±0.004 eV)

conformer: shape | ΔE (eV)
1: H10-O1-C2-C3 -60°; O1-C2-C3-S4 58°; C2-C3-S4-C5 71°; C3-S4-C5-C6 -109°; S4-C5-C6-F7 180° | 0.000
2: H10-O1-C2-C3 70°; O1-C2-C3-S4 -57°; C2-C3-S4-C5 96°; C3-S4-C5-C6 87°; S4-C5-C6-F7 60° | 0.003
3: H10-O1-C2-C3 -178°; O1-C2-C3-S4 69°; C2-C3-S4-C5 -81°; C3-S4-C5-C6 -86°; S4-C5-C6-F7 -180° | 0.004
4: H10-O1-C2-C3 -55°; O1-C2-C3-S4 67°; C2-C3-S4-C5 -148°; C3-S4-C5-C6 -78°; S4-C5-C6-F7 179° | 0.011
5: H10-O1-C2-C3 -159°; O1-C2-C3-S4 80°; C2-C3-S4-C5 -63°; C3-S4-C5-C6 109°; S4-C5-C6-F7 -58° | 0.062